Conformers, computed (gas phase, atoms numbered as in the SMILES, hydrogens last, from a machine-learned potential, ±0.1 kcal/mol)

C[S@@](=O)[C@@H](O)[C@@H](O)Cc1ccc(F)cc1:

conformer	shape	energy above the lowest (kcal/mol)
1	C1-S2-C4-O5 -76°; S2-C4-O5-H20 -30°; S2-C4-C6-O7 49°; C4-C6-O7-H22 74°; C4-C6-C8-C9 -64°; hydrogen bond O5-H···O3 1.91 Å	0.00
2	C1-S2-C4-O5 -75°; S2-C4-O5-H20 -31°; S2-C4-C6-O7 48°; C4-C6-O7-H22 172°; C4-C6-C8-C9 179°; hydrogen bond O5-H···O3 1.92 Å	0.27
3	C1-S2-C4-O5 66°; S2-C4-O5-H20 84°; S2-C4-C6-O7 -62°; C4-C6-O7-H22 81°; C4-C6-C8-C9 61°; hydrogen bond O5-H···O7 2.21 Å	2.11
4	C1-S2-C4-O5 -67°; S2-C4-O5-H20 -36°; S2-C4-C6-O7 -73°; C4-C6-O7-H22 -50°; C4-C6-C8-C9 166°; hydrogen bond O5-H···O3 2.02 Å	2.28

C[S@@](=O)[C@@H](O)[C@H](O)Cc1ccc(F)cc1:

conformer	shape	energy above the lowest (kcal/mol)
1	C1-S2-C4-O5 160°; S2-C4-O5-H20 87°; S2-C4-C6-O7 -73°; C4-C6-O7-H22 67°; C4-C6-C8-C9 -65°; hydrogen bond O5-H···O7 2.09 Å; hydrogen bond O7-H···O3 1.91 Å	0.00
2	C1-S2-C4-O5 -71°; S2-C4-O5-H20 -33°; S2-C4-C6-O7 -77°; C4-C6-O7-H22 -44°; C4-C6-C8-C9 -64°; hydrogen bond O5-H···O3 1.99 Å; hydrogen bond O7-H···O5 2.18 Å	2.13
3	C1-S2-C4-O5 -69°; S2-C4-O5-H20 -40°; S2-C4-C6-O7 179°; C4-C6-O7-H22 49°; C4-C6-C8-C9 53°; hydrogen bond O5-H···O3 2.05 Å	2.40
4	C1-S2-C4-O5 70°; S2-C4-O5-H20 84°; S2-C4-C6-O7 -71°; C4-C6-O7-H22 82°; C4-C6-C8-C9 -63°; hydrogen bond O5-H···O7 2.18 Å	2.53
5	C1-S2-C4-O5 161°; S2-C4-O5-H20 94°; S2-C4-C6-O7 -76°; C4-C6-O7-H22 68°; C4-C6-C8-C9 57°; hydrogen bond O5-H···O7 2.07 Å; hydrogen bond O7-H···O3 1.93 Å	2.77

C[S@@](=O)[C@H](O)[C@@H](O)Cc1ccc(F)cc1:

conformer	shape	energy above the lowest (kcal/mol)
1	C1-S2-C4-O5 -44°; S2-C4-O5-H20 -85°; S2-C4-C6-O7 76°; C4-C6-O7-H22 -60°; C4-C6-C8-C9 62°; hydrogen bond O5-H···O7 2.10 Å; hydrogen bond O7-H···O3 1.90 Å	0.00
2	C1-S2-C4-O5 -43°; S2-C4-O5-H20 -86°; S2-C4-C6-O7 77°; C4-C6-O7-H22 -62°; C4-C6-C8-C9 176°; hydrogen bond O5-H···O7 2.07 Å; hydrogen bond O7-H···O3 1.91 Å	1.38
3	C1-S2-C4-O5 -42°; S2-C4-O5-H20 -92°; S2-C4-C6-O7 80°; C4-C6-O7-H22 -62°; C4-C6-C8-C9 -56°; hydrogen bond O5-H···O7 2.06 Å; hydrogen bond O7-H···O3 1.91 Å	2.08
4	C1-S2-C4-O5 -82°; S2-C4-O5-H20 -24°; S2-C4-C6-O7 156°; C4-C6-O7-H22 -38°; C4-C6-C8-C9 60°; hydrogen bond O5-H···O3 1.81 Å; hydrogen bond O7-H···O5 2.09 Å	2.61
5	C1-S2-C4-O5 -77°; S2-C4-O5-H20 -29°; S2-C4-C6-O7 168°; C4-C6-O7-H22 -48°; C4-C6-C8-C9 174°; hydrogen bond O5-H···O3 1.91 Å; hydrogen bond O7-H···O5 2.23 Å	3.03

C[S@@](=O)[C@H](O)[C@H](O)Cc1ccc(F)cc1:

conformer	shape	energy above the lowest (kcal/mol)
1	C1-S2-C4-O5 -42°; S2-C4-O5-H20 -88°; S2-C4-C6-O7 75°; C4-C6-O7-H22 -59°; C4-C6-C8-C9 -168°; hydrogen bond O5-H···O7 2.08 Å; hydrogen bond O7-H···O3 1.91 Å	0.00
2	C1-S2-C4-O5 -142°; S2-C4-O5-H20 31°; S2-C4-C6-O7 -62°; C4-C6-O7-H22 -178°; C4-C6-C8-C9 179°; hydrogen bond O5-H···O3 1.93 Å	0.33
3	C1-S2-C4-O5 -76°; S2-C4-O5-H20 -31°; S2-C4-C6-O7 -65°; C4-C6-O7-H22 71°; C4-C6-C8-C9 56°; hydrogen bond O5-H···O3 1.94 Å	0.35
4	C1-S2-C4-O5 52°; S2-C4-O5-H20 141°; S2-C4-C6-O7 -69°; C4-C6-O7-H22 57°; C4-C6-C8-C9 46°; hydrogen bond O7-H···O3 1.88 Å	2.26

C[S@@](=O)[C@@H](O)[C@@H](O)Cc1ccco1:

conformer	shape	energy above the lowest (kcal/mol)
1	C1-S2-C4-O5 -75°; S2-C4-O5-H18 -32°; S2-C4-C6-O7 45°; C4-C6-O7-H20 82°; C4-C6-C8-C9 -58°; hydrogen bond O5-H···O3 1.93 Å	0.00
2	C1-S2-C4-O5 -75°; S2-C4-O5-H18 -31°; S2-C4-C6-O7 48°; C4-C6-O7-H20 163°; C4-C6-C8-C9 174°; hydrogen bond O5-H···O3 1.92 Å	0.27
3	C1-S2-C4-O5 75°; S2-C4-O5-H18 -161°; S2-C4-C6-O7 73°; C4-C6-O7-H20 -53°; C4-C6-C8-C9 -50°; hydrogen bond O7-H···O3 1.90 Å	1.21
4	C1-S2-C4-O5 -67°; S2-C4-O5-H18 -37°; S2-C4-C6-O7 -71°; C4-C6-O7-H20 -47°; C4-C6-C8-C9 63°; hydrogen bond O5-H···O3 2.01 Å; hydrogen bond O7-H···O5 2.25 Å	2.37
5	C1-S2-C4-O5 71°; S2-C4-O5-H18 163°; S2-C4-C6-O7 69°; C4-C6-O7-H20 -49°; C4-C6-C8-C9 79°; hydrogen bond O7-H···O3 1.85 Å	3.07

C[S@@](=O)[C@@H](O)[C@H](O)Cc1ccco1:

conformer	shape	energy above the lowest (kcal/mol)
1	C1-S2-C4-O5 159°; S2-C4-O5-H18 88°; S2-C4-C6-O7 -75°; C4-C6-O7-H20 69°; C4-C6-C8-C9 -63°; hydrogen bond O5-H···O7 2.07 Å; hydrogen bond O7-H···O3 1.93 Å	0.00
2	C1-S2-C4-O5 66°; S2-C4-O5-H18 85°; S2-C4-C6-O7 -75°; C4-C6-O7-H20 -166°; C4-C6-C8-C9 -178°; hydrogen bond O5-H···O7 2.06 Å	2.50
3	C1-S2-C4-O5 161°; S2-C4-O5-H18 94°; S2-C4-C6-O7 -76°; C4-C6-O7-H20 67°; C4-C6-C8-C9 53°; hydrogen bond O5-H···O7 2.06 Å; hydrogen bond O7-H···O3 1.93 Å	2.66
4	C1-S2-C4-O5 71°; S2-C4-O5-H18 83°; S2-C4-C6-O7 -71°; C4-C6-O7-H20 85°; C4-C6-C8-C9 -63°; hydrogen bond O5-H···O7 2.18 Å	2.86
5	C1-S2-C4-O5 -69°; S2-C4-O5-H18 -38°; S2-C4-C6-O7 -179°; C4-C6-O7-H20 47°; C4-C6-C8-C9 52°; hydrogen bond O5-H···O3 2.02 Å; hydrogen bond O7-H···O5 2.26 Å	3.27